Calculated proton affinities (gas phase, 298.15 K, ±0.5 kcal/mol)

C=C(C)CNC(C)=O

{"ion_formed": "C=C(C)CNC(C)=[OH+]", "atom": "O", "proton_affinity_kcal_per_mol": 214.8}

C=CCC(=O)NCC

{"ion_formed": "C=CCC(=[OH+])NCC", "atom": "O", "proton_affinity_kcal_per_mol": 218.6}

C=CCC(=O)NCCC

{"ion_formed": "C=CCC(=[OH+])NCCC", "atom": "O", "proton_affinity_kcal_per_mol": 218.5}

C=CCC(=O)NCCN

{"ion_formed": "C=CCC(=O)NCC[NH3+]", "atom": "N", "proton_affinity_kcal_per_mol": 233.8}
{"ion_formed": "C=CCC(=[OH+])NCCN", "atom": "O", "proton_affinity_kcal_per_mol": 224.0}

C=CCC(=O)NCN

{"ion_formed": "C=CCC(=O)NC[NH3+]", "atom": "N", "proton_affinity_kcal_per_mol": 221.7}
{"ion_formed": "C=CCC(=[OH+])NCN", "atom": "O", "proton_affinity_kcal_per_mol": 219.5}

C=CCC(=O)NCOC

{"ion_formed": "C=CCC(=[OH+])NCOC", "atom": "O", "proton_affinity_kcal_per_mol": 213.8}